# Conformers, calculated (gas phase, atoms numbered as in the SMILES, hydrogens last, ±0.004 eV)

## CC(=O)NC/C=C/C(=O)OO

conformer: shape, relative energy (eV)
1: C1-C2-N4-C5 175°; C2-N4-C5-C6 -93°; N4-C5-C6-C7 -126°; C6-C7-C8-O9 -1°; C7-C8-O10-O11 180°; hydrogen bond O11-H···O9 1.83 Å, 0.000
2: C1-C2-N4-C5 178°; C2-N4-C5-C6 -106°; N4-C5-C6-C7 -124°; C6-C7-C8-O9 -1°; C7-C8-O10-O11 180°; hydrogen bond O11-H···O9 1.83 Å, 0.001
3: C1-C2-N4-C5 176°; C2-N4-C5-C6 -80°; N4-C5-C6-C7 107°; C6-C7-C8-O9 1°; C7-C8-O10-O11 -180°; hydrogen bond O11-H···O9 1.83 Å, 0.013
4: C1-C2-N4-C5 176°; C2-N4-C5-C6 -86°; N4-C5-C6-C7 -124°; C6-C7-C8-O9 179°; C7-C8-O10-O11 -180°; hydrogen bond O11-H···O9 1.83 Å, 0.043

## FCBCc1ccc(C(F)(F)F)cc1

1: F1-C2-B3-C4 -4°; C2-B3-C4-C5 -91°; B3-C4-C5-C6 -91°; C7-C8-C9-F10 -32°, 0.000
2: F1-C2-B3-C4 -6°; C2-B3-C4-C5 -89°; B3-C4-C5-C6 89°; C7-C8-C9-F10 39°, 0.000
3: F1-C2-B3-C4 0°; C2-B3-C4-C5 -180°; B3-C4-C5-C6 -89°; C7-C8-C9-F10 -152°, 0.056
4: F1-C2-B3-C4 179°; C2-B3-C4-C5 0°; B3-C4-C5-C6 -88°; C7-C8-C9-F10 -31°, 0.076
5: F1-C2-B3-C4 -172°; C2-B3-C4-C5 101°; B3-C4-C5-C6 -94°; C7-C8-C9-F10 -94°, 0.098

## C#Cc1cccc2cc(C=C)[nH]c12

1: C8-C9-C10-C11 -180°, 0.000
2: C8-C9-C10-C11 1°, 0.063

## CNc1c(NC(C)=O)c(NP(C)C)nc2ncsc12

1: C1-N2-C3-C4 175°; C3-C4-N5-C6 -60°; C4-N5-C6-C7 -164°; C4-C9-N10-P11 -68°; C9-N10-P11-C12 -78°; hydrogen bond N2-H···O8 1.84 Å, 0.000
2: C1-N2-C3-C4 -174°; C3-C4-N5-C6 56°; C4-N5-C6-C7 173°; C4-C9-N10-P11 -62°; C9-N10-P11-C12 -84°; hydrogen bond N2-H···O8 1.86 Å, 0.022
3: C1-N2-C3-C4 -72°; C3-C4-N5-C6 130°; C4-N5-C6-C7 -171°; C4-C9-N10-P11 -171°; C9-N10-P11-C12 51°; hydrogen bond N10-H···O8 1.92 Å, 0.118
4: C1-N2-C3-C4 73°; C3-C4-N5-C6 -135°; C4-N5-C6-C7 175°; C4-C9-N10-P11 -169°; C9-N10-P11-C12 -83°; hydrogen bond N10-H···O8 1.87 Å, 0.155

## S[C@H]1N[C@H]1C1CC1

1: H8-S1-C2-N3 79°; N3-C4-C5-C6 -102°, 0.000
2: H8-S1-C2-N3 -56°; N3-C4-C5-C6 7°, 0.009
3: H8-S1-C2-N3 91°; N3-C4-C5-C6 -63°, 0.038
4: H8-S1-C2-N3 -125°; N3-C4-C5-C6 -172°, 0.052
5: H8-S1-C2-N3 -73°; N3-C4-C5-C6 -65°, 0.084

## S[C@H]1N[C@@H]1C1CC1

1: H8-S1-C2-N3 80°; N3-C4-C5-C6 51°, 0.000
2: H8-S1-C2-N3 81°; N3-C4-C5-C6 109°, 0.059
3: H8-S1-C2-N3 -140°; N3-C4-C5-C6 49°, 0.069
4: H8-S1-C2-N3 81°; N3-C4-C5-C6 -57°, 0.074
5: H8-S1-C2-N3 -138°; N3-C4-C5-C6 106°, 0.129